Reaction energies, calculated (gas phase, 298.15 K, ±0.03 eV)

{"reaction": "CS(=O)(=O)c1cc(C#N)[nH]n1 + O = CS(=O)(=O)c1cc(C(N)=O)[nH]n1", "delta_h_ev": -1.051, "gibbs_energy_of_reaction_ev": -0.573, "log10_k": 9.7}
{"reaction": "CS(=O)(=O)c1cc(C#N)[nH]n1 + O[N+](=O)[O-] = CS(=O)(=O)c1n[nH]c(C#N)c1[N+](=O)[O-] + O", "delta_h_ev": -0.726, "gibbs_energy_of_reaction_ev": -0.651, "log10_k": 11.0}
{"reaction": "CS(=O)(=O)c1cc(C#N)[nH]n1 + C = C#N + Cc1cc(S(C)(=O)=O)n[nH]1", "delta_h_ev": 0.106, "gibbs_energy_of_reaction_ev": 0.058, "log10_k": -1.0}
{"reaction": "CS(=O)(=O)c1cc(C#N)[nH]n1 + ClCl = N#Cc1cc(S(=O)(=O)CCl)n[nH]1 + Cl", "delta_h_ev": -0.988, "gibbs_energy_of_reaction_ev": -0.960, "log10_k": 16.2}